Enthalpies of isomers, calculated (isolated molecules, 298.15 K):

**C9H18ClNO6S2 (±0.3 kcal/mol)**

| isomer | relative enthalpy (kcal/mol) |
| --- | --- |
| CS[C@@]1(Cl)O[C@@H](O)C[C@@H](S(=O)(=O)NCCCCO)O1 | 0.0 |
| CS[C@]1(Cl)O[C@@H](O)C[C@H](S(=O)(=O)NCCCCO)O1 | 0.4 |
| CS[C@]1(Cl)O[C@H](O)C[C@@H](S(=O)(=O)NCCCCO)O1 | 1.3 |
| CS[C@]1(Cl)O[C@@H](O)C[C@@H](S(=O)(=O)NCCCCO)O1 | 3.6 |

**C9H10BNO3 (±0.6 kcal/mol)**

| isomer | relative enthalpy (kcal/mol) |
| --- | --- |
| NC(=O)c1cccc(/C=C/B(O)O)c1 | 0.0 |
| O=C1N[C@H](c2ccccc2)[C@H]1B(O)O | 7.4 |
| O=C1N[C@H](B(O)O)[C@H]1c1ccccc1 | 13.2 |

**C12H18N2O5S2 (±0.3 kcal/mol)**

| isomer | relative enthalpy (kcal/mol) |
| --- | --- |
| CS(=O)(=O)[C@H]1C[C@H]([C@H](O)c2ccns2)CCO[C@@H]1C(N)=O | 0.0 |
| CS(=O)(=O)[C@H]1C[C@H]([C@@H](O)c2ccns2)CCO[C@@H]1C(N)=O | 0.1 |
| CS(=O)(=O)[C@H]1C[C@@H]([C@H](O)c2ccns2)CCO[C@@H]1C(N)=O | 1.9 |
| CS(=O)(=O)[C@H]1C[C@@H]([C@H](O)c2ccns2)CCO[C@H]1C(N)=O | 3.4 |

**C10H12OS (±0.2 kcal/mol)**

| isomer | relative enthalpy (kcal/mol) |
| --- | --- |
| CSC/C(O)=C/c1ccccc1 | 0.0 |
| CSC/C(O)=C\c1ccccc1 | 2.0 |

**C5H7NOS (±0.18 kcal/mol)**

| isomer | relative enthalpy (kcal/mol) |
| --- | --- |
| N#CCCO/C=C\S | 0.0 |
| N#CCCO/C=C/S | 1.4 |

**C8H12N2O (±0.2 kcal/mol)**

| isomer | relative enthalpy (kcal/mol) |
| --- | --- |
| C=CO[C@H](/C=C/C#N)N(C)C | 0.0 |
| C=CO[C@H](/C=C\C#N)N(C)C | 1.4 |

**C11H14N2 (±0.2 kcal/mol)**

| isomer | relative enthalpy (kcal/mol) |
| --- | --- |
| C=C[C@H](N/C=C\N)c1ccccc1 | 0.0 |
| C=C[C@H](N/C=C/N)c1ccccc1 | 2.0 |

**C11H20ClN2O5PS2 (±0.3 kcal/mol)**

| isomer | relative enthalpy (kcal/mol) |
| --- | --- |
| CN[C@](NO)(OC(=O)[C@H]1C[C@H](O)[C@@H](Cl)[C@H]2S[C@@]12O)[P@@](C)CS | 0.0 |
| CN[C@](NO)(OC(=O)[C@H]1C[C@H](O)[C@@H](Cl)[C@H]2S[C@@]12O)[P@](C)CS | 2.3 |
| CN[C@](NO)(OC(=O)[C@H]1C[C@H](O)[C@@H](Cl)[C@@H]2S[C@]21O)[P@](C)CS | 28.5 |